Electron affinities of radicals (computed, gas phase, 298.15 K, ±0.5 kcal/mol)

| radical | anion | electron affinity (kcal/mol) |
| --- | --- | --- |
| [O]c1csc([N+](=O)[O-])n1 | O=[N+]([O-])c1nc([O-])cs1 | 71.3 |